Conformers (computed, isolated molecules, atoms numbered as in the SMILES, hydrogens last, from a machine-learned potential, ±0.4 kJ/mol)

O=C=C(Cl)CCc1ccccc1:

conformer: shape | energy above the lowest (kJ/mol)
- 1: C2-C3-C5-C6 -111°; C3-C5-C6-C7 63°; C5-C6-C7-C8 85° | 0.0
- 2: C2-C3-C5-C6 -114°; C3-C5-C6-C7 -177°; C5-C6-C7-C8 90° | 3.6
- 3: C2-C3-C5-C6 -1°; C3-C5-C6-C7 -179°; C5-C6-C7-C8 -95° | 5.8
- 4: C2-C3-C5-C6 97°; C3-C5-C6-C7 60°; C5-C6-C7-C8 -101° | 9.4
- 5: C2-C3-C5-C6 -114°; C3-C5-C6-C7 -178°; C5-C6-C7-C8 179° | 10.0

OCCCSSCc1cccs1:

- 1: H13-O1-C2-C3 -70°; O1-C2-C3-C4 67°; C2-C3-C4-S5 71°; C3-C4-S5-S6 -180°; C4-S5-S6-C7 94° | 0.0
- 2: H13-O1-C2-C3 66°; O1-C2-C3-C4 60°; C2-C3-C4-S5 179°; C3-C4-S5-S6 -58°; C4-S5-S6-C7 -87° | 1.5
- 3: H13-O1-C2-C3 -174°; O1-C2-C3-C4 59°; C2-C3-C4-S5 62°; C3-C4-S5-S6 54°; C4-S5-S6-C7 86° | 3.7
- 4: H13-O1-C2-C3 179°; O1-C2-C3-C4 -62°; C2-C3-C4-S5 -178°; C3-C4-S5-S6 57°; C4-S5-S6-C7 86° | 4.7
- 5: H13-O1-C2-C3 -66°; O1-C2-C3-C4 -177°; C2-C3-C4-S5 -64°; C3-C4-S5-S6 -55°; C4-S5-S6-C7 -88° | 5.4

CO/C=C/C=C\C=C/c1ccc([N+](=O)[O-])cc1:

- 1: C1-O2-C3-C4 0°; C3-C4-C5-C6 179°; C5-C6-C7-C8 174°; C7-C8-C9-C10 145°; C11-C12-N13-O14 1° | 0.0
- 2: C1-O2-C3-C4 2°; C3-C4-C5-C6 173°; C5-C6-C7-C8 -45°; C7-C8-C9-C10 -28°; C11-C12-N13-O14 -2° | 5.6
- 3: C1-O2-C3-C4 -175°; C3-C4-C5-C6 179°; C5-C6-C7-C8 174°; C7-C8-C9-C10 144°; C11-C12-N13-O14 1° | 7.7

CO/C=C/C=C\C=C\c1ccc([N+](=O)[O-])cc1:

- 1: C1-O2-C3-C4 0°; C3-C4-C5-C6 180°; C5-C6-C7-C8 -180°; C7-C8-C9-C10 175°; C11-C12-N13-O14 -180° | 0.0
- 2: C1-O2-C3-C4 179°; C3-C4-C5-C6 179°; C5-C6-C7-C8 -179°; C7-C8-C9-C10 8°; C11-C12-N13-O14 179° | 7.7
- 3: C1-O2-C3-C4 -1°; C3-C4-C5-C6 -42°; C5-C6-C7-C8 173°; C7-C8-C9-C10 -179°; C11-C12-N13-O14 179° | 13.0
- 4: C1-O2-C3-C4 0°; C3-C4-C5-C6 177°; C5-C6-C7-C8 -37°; C7-C8-C9-C10 -16°; C11-C12-N13-O14 -180° | 13.6